Conformers, calculated (gas phase, atoms numbered as in the SMILES, hydrogens last, from a machine-learned potential, ±0.4 kJ/mol):

**CO[C@H](c1ccnc(C(C)(C)CCl)c1)[C@@H]1C[C@@H](C(C)=O)C1**

conformer	shape	energy above the lowest (kJ/mol)
1	C1-O2-C3-C4 -68°; O2-C3-C4-C5 143°; N7-C8-C9-C10 180°; C8-C9-C12-Cl13 -62°; O2-C3-C15-C16 -66°	0.0
2	C1-O2-C3-C4 -67°; O2-C3-C4-C5 140°; N7-C8-C9-C10 56°; C8-C9-C12-Cl13 -62°; O2-C3-C15-C16 -66°	0.0
3	C1-O2-C3-C4 -66°; O2-C3-C4-C5 139°; N7-C8-C9-C10 179°; C8-C9-C12-Cl13 -62°; O2-C3-C15-C16 -67°	1.5
4	C1-O2-C3-C4 -69°; O2-C3-C4-C5 138°; N7-C8-C9-C10 -58°; C8-C9-C12-Cl13 63°; O2-C3-C15-C16 -70°	3.2
5	C1-O2-C3-C4 -72°; O2-C3-C4-C5 150°; N7-C8-C9-C10 14°; C8-C9-C12-Cl13 -58°; O2-C3-C15-C16 54°	4.4

**CO[C@H](c1ccnc2nccnc12)[C@H]1CCCC[C@H](S)CC1**

conformer	shape	energy above the lowest (kJ/mol)
1	C1-O2-C3-C4 -74°; O2-C3-C4-C5 -39°; O2-C3-C14-C15 169°; C18-C19-S20-H41 55°	0.0
2	C1-O2-C3-C4 -78°; O2-C3-C4-C5 -21°; O2-C3-C14-C15 -71°; C18-C19-S20-H41 -64°	0.7
3	C1-O2-C3-C4 -74°; O2-C3-C4-C5 -41°; O2-C3-C14-C15 173°; C18-C19-S20-H41 46°	1.2
4	C1-O2-C3-C4 -74°; O2-C3-C4-C5 -39°; O2-C3-C14-C15 169°; C18-C19-S20-H41 -72°	1.4
5	C1-O2-C3-C4 -74°; O2-C3-C4-C5 -35°; O2-C3-C14-C15 54°; C18-C19-S20-H41 174°	2.0

**CO[C@H](c1ccnc2nccnc12)[C@H]1CCCC[C@@H](S)CC1**

conformer	shape	energy above the lowest (kJ/mol)
1	C1-O2-C3-C4 -78°; O2-C3-C4-C5 -20°; O2-C3-C14-C15 -69°; C18-C19-S20-H41 176°	0.0
2	C1-O2-C3-C4 -73°; O2-C3-C4-C5 -42°; O2-C3-C14-C15 175°; C18-C19-S20-H41 174°	0.1
3	C1-O2-C3-C4 -78°; O2-C3-C4-C5 -21°; O2-C3-C14-C15 -71°; C18-C19-S20-H41 -62°	1.2
4	C1-O2-C3-C4 -73°; O2-C3-C4-C5 -41°; O2-C3-C14-C15 174°; C18-C19-S20-H41 71°	1.7
5	C1-O2-C3-C4 -74°; O2-C3-C4-C5 -32°; O2-C3-C14-C15 61°; C18-C19-S20-H41 -62°	3.3

**CO[C@H](c1ccnc2nccnc12)[C@@H]1CCCC[C@H](S)CC1**

conformer	shape	energy above the lowest (kJ/mol)
1	C1-O2-C3-C4 -81°; O2-C3-C4-C5 -19°; O2-C3-C14-C15 56°; C18-C19-S20-H41 179°	0.0
2	C1-O2-C3-C4 -73°; O2-C3-C4-C5 -38°; O2-C3-C14-C15 -173°; C18-C19-S20-H41 -179°	2.4
3	C1-O2-C3-C4 -73°; O2-C3-C4-C5 -40°; O2-C3-C14-C15 -61°; C18-C19-S20-H41 179°	2.6
4	C1-O2-C3-C4 -73°; O2-C3-C4-C5 -36°; O2-C3-C14-C15 -173°; C18-C19-S20-H41 175°	7.0
5	C1-O2-C3-C4 -74°; O2-C3-C4-C5 -35°; O2-C3-C14-C15 -174°; C18-C19-S20-H41 -63°	7.6

**CO[C@H](c1ccnnc1)[C@H](Cl)[C@@H]1C[C@H](/C=N\O)CC[C@@H]1F**

conformer	shape	energy above the lowest (kJ/mol)
1	C1-O2-C3-C4 -74°; O2-C3-C4-C5 156°; O2-C3-C10-Cl11 -165°; C3-C10-C12-C13 -144°; C13-C14-C15-N16 150°; C10 on C12 equatorial; C15 on C14 equatorial; F21 on C20 axial	0.0
2	C1-O2-C3-C4 -79°; O2-C3-C4-C5 151°; O2-C3-C10-Cl11 50°; C3-C10-C12-C13 45°; C13-C14-C15-N16 -62°; C10 on C12 equatorial; C15 on C14 equatorial; F21 on C20 axial	1.5
3	C1-O2-C3-C4 -73°; O2-C3-C4-C5 -49°; O2-C3-C10-Cl11 -58°; C3-C10-C12-C13 38°; C13-C14-C15-N16 81°; C10 on C12 equatorial; C15 on C14 equatorial; F21 on C20 axial	5.4
4	C1-O2-C3-C4 -76°; O2-C3-C4-C5 -50°; O2-C3-C10-Cl11 -63°; C3-C10-C12-C13 -178°; C13-C14-C15-N16 -62°; C10 on C12 equatorial; C15 on C14 equatorial; F21 on C20 axial	8.7
5	C1-O2-C3-C4 65°; O2-C3-C4-C5 -94°; O2-C3-C10-Cl11 -37°; C3-C10-C12-C13 -43°; C13-C14-C15-N16 -60°; C10 on C12 equatorial; C15 on C14 equatorial; F21 on C20 axial	15.3

**CO[C@H](c1cncc(CN)n1)c1nnns1**

conformer	shape	energy above the lowest (kJ/mol)
1	C1-O2-C3-C4 -168°; O2-C3-C4-C5 8°; C7-C8-C9-N10 -133°; C8-C9-N10-H25 -54°; O2-C3-C12-N13 -111°	0.0
2	C1-O2-C3-C4 -168°; O2-C3-C4-C5 103°; C7-C8-C9-N10 163°; C8-C9-N10-H25 -61°; O2-C3-C12-N13 -105°	0.1
3	C1-O2-C3-C4 -168°; O2-C3-C4-C5 2°; C7-C8-C9-N10 178°; C8-C9-N10-H25 57°; O2-C3-C12-N13 -109°	2.2
4	C1-O2-C3-C4 -168°; O2-C3-C4-C5 3°; C7-C8-C9-N10 -78°; C8-C9-N10-H25 -66°; O2-C3-C12-N13 -109°	3.1
5	C1-O2-C3-C4 -68°; O2-C3-C4-C5 -57°; C7-C8-C9-N10 82°; C8-C9-N10-H25 -177°; O2-C3-C12-N13 174°	3.9